## Isomers (calculated, gas phase, 298.15 K, ±1.1 kJ/mol)

### C7H10N4O4

{"isomer": "CN[C@@H]1C[C@H]([N+](=O)[O-])[C@H]1Oc1nnco1", "enthalpy_above_the_lowest_of_these_kj_per_mol": 0.0}
{"isomer": "CN[C@@H]1C[C@@H]([N+](=O)[O-])[C@H]1Oc1nnco1", "enthalpy_above_the_lowest_of_these_kj_per_mol": 7.3}
{"isomer": "CN[C@@H]1C[C@@H]([N+](=O)[O-])[C@@H]1Oc1nnco1", "enthalpy_above_the_lowest_of_these_kj_per_mol": 8.6}
{"isomer": "CN[C@@H]1C[C@H]([N+](=O)[O-])[C@@H]1Oc1nnco1", "enthalpy_above_the_lowest_of_these_kj_per_mol": 17.8}

### C13H17NO2

{"isomer": "CC(=O)N[C@@H]1CC[C@H](Oc2ccccc2)C1", "enthalpy_above_the_lowest_of_these_kj_per_mol": 0.0}
{"isomer": "CC(=O)N[C@@H]1CC[C@@H](Oc2ccccc2)C1", "enthalpy_above_the_lowest_of_these_kj_per_mol": 6.9}

### C11H22N2O3Si

{"isomer": "CC[Si@@](C)(CNC)O[C@@H](c1cocn1)[C@@H](C)O", "enthalpy_above_the_lowest_of_these_kj_per_mol": 0.0}
{"isomer": "CC[Si@@](C)(CNC)O[C@@H](c1cocn1)[C@H](C)O", "enthalpy_above_the_lowest_of_these_kj_per_mol": 2.5}
{"isomer": "CC[Si@@](C)(CNC)O[C@H](c1cocn1)[C@@H](C)O", "enthalpy_above_the_lowest_of_these_kj_per_mol": 5.9}
{"isomer": "CC[Si@@](C)(CNC)O[C@H](c1cocn1)[C@H](C)O", "enthalpy_above_the_lowest_of_these_kj_per_mol": 11.2}

### C8H15BO3

{"isomer": "C=C[C@@H](C[C@H](C=C)B(O)O)OC", "enthalpy_above_the_lowest_of_these_kj_per_mol": 0.0}
{"isomer": "C=C[C@H](C[C@H](C=C)B(O)O)OC", "enthalpy_above_the_lowest_of_these_kj_per_mol": 0.2}

### C11H19ClN2O4

{"isomer": "COC(=O)[C@@H](CO)N1[C@H](Cl)C[C@@]2(N)CCCO[C@@H]12", "enthalpy_above_the_lowest_of_these_kj_per_mol": 0.0}
{"isomer": "COC(=O)[C@@H](CO)N1[C@@H](Cl)C[C@@]2(N)CCCO[C@@H]12", "enthalpy_above_the_lowest_of_these_kj_per_mol": 0.6}
{"isomer": "COC(=O)[C@@H](CO)N1[C@H](Cl)C[C@@]2(N)CCCO[C@H]12", "enthalpy_above_the_lowest_of_these_kj_per_mol": 18.5}
{"isomer": "COC(=O)[C@@H](CO)N1[C@@H](Cl)C[C@]2(N)CCCO[C@@H]12", "enthalpy_above_the_lowest_of_these_kj_per_mol": 21.6}

### C11H18N2S

{"isomer": "CC(C)(CC#N)[C@@]12CCC[C@@H]1SCN2", "enthalpy_above_the_lowest_of_these_kj_per_mol": 0.0}
{"isomer": "CC(C)(CC#N)[C@@]12CCC[C@H]1SCN2", "enthalpy_above_the_lowest_of_these_kj_per_mol": 88.5}

### C8H10O3

{"isomer": "O=C(O)/C=C/C=C/C=C/CO", "enthalpy_above_the_lowest_of_these_kj_per_mol": 0.0}
{"isomer": "O=C(O)/C=C/C=C/C=C\\CO", "enthalpy_above_the_lowest_of_these_kj_per_mol": 7.1}
{"isomer": "O=C(O)/C=C/C=C\\C=C\\CO", "enthalpy_above_the_lowest_of_these_kj_per_mol": 8.0}
{"isomer": "O=C(O)/C=C/C=C\\C=C/CO", "enthalpy_above_the_lowest_of_these_kj_per_mol": 14.5}

### C13H11N5O5S

{"isomer": "C[C@@H](C(=O)Nc1ccccn1)C(=O)[C@@H](C(=O)c1ncns1)[N+](=O)[O-]", "enthalpy_above_the_lowest_of_these_kj_per_mol": 0.0}
{"isomer": "C[C@@H](C(=O)Nc1ccccn1)C(=O)[C@H](C(=O)c1ncns1)[N+](=O)[O-]", "enthalpy_above_the_lowest_of_these_kj_per_mol": 7.3}